Calculated bond lengths and angles (gas phase, atoms numbered as in the SMILES, hydrogens last)

**OB(OCNC1CCCCC1)c1nnsn1**

bond     length (Å)
O1-B2    1.357
B2-O3    1.340
O3-C4    1.447
C4-N5    1.419
N5-C6    1.465
C6-C7    1.529
C7-C8    1.525
C8-C9    1.525
C9-C10   1.525
C10-C11  1.526
B2-C12   1.596
C12:N13  1.374
N13:N14  1.295
N14:S15  1.653
S15:N16  1.612
C11-C6   1.527
N16:C12  1.332

angle       value (degrees)
O1-B2-O3    117.4
O1-B2-C12   116.1
O3-B2-C12   126.5
B2-O3-C4    127.8
O3-C4-N5    112.4
C4-N5-C6    116.2
N5-C6-C7    110.8
N5-C6-C11   108.8
C7-C6-C11   110.0
C6-C7-C8    112.1
C7-C8-C9    111.0
C8-C9-C10   110.8
C9-C10-C11  110.9
C10-C11-C6  112.4

**C=C(CO/C=C/S)c1cccs1**

bond     length (Å)
C1=C2    1.339
C2-C3    1.499
C3-O4    1.425
O4-C5    1.348
C5=C6    1.339
C6-S7    1.762
C2-C8    1.462
C8:C9    1.373
C9:C10   1.420
C10:C11  1.365
C11:S12  1.711
S12:C8   1.726

angle        value (degrees)
C1-C2-C3     119.6
C1-C2-C8     123.6
C3-C2-C8     116.8
C2-C3-O4     108.9
C3-O4-C5     115.9
O4-C5-C6     127.4
C5-C6-S7     118.9
C2-C8-C9     127.6
C2-C8-S12    121.9
C9-C8-S12    110.5
C8-C9-C10    113.2
C9-C10-C11   112.3
C10-C11-S12  111.8
C11-S12-C8   92.3

**NC(=O)[C@@H]1C[C@@H](Cc2nc[nH]n2)S[C@@H](Cl)C1**

bond      length (Å)
N1-C2     1.357
C2=O3     1.217
C2-C4     1.517
C4-C5     1.531
C5-C6     1.523
C6-C7     1.539
C7-C8     1.491
C8:N9     1.373
N9:C10    1.318
C10:N11   1.339
N11:N12   1.352
C6-S13    1.819
S13-C14   1.795
C14-Cl15  1.816
C14-C16   1.521
C16-C4    1.519
N12:C8    1.322

angle      value (degrees)
N1-C2-O3   123.5
N1-C2-C4   113.2
O3-C2-C4   123.3
C2-C4-C5   109.3
C2-C4-C16  111.5
C5-C4-C16  110.6
C4-C5-C6   111.9
C5-C6-C7   113.8
C5-C6-S13  110.9
C7-C6-S13  111.7
C6-C7-C8   113.1
C7-C8-N9   124.0
C7-C8-N12  122.1
N9-C8-N12  114.0

**NC(=O)[C@@H]1C[C@@H](Cc2nc[nH]n2)S[C@H](Cl)C1**

bond      length (Å)
N1-C2     1.359
C2=O3     1.216
C2-C4     1.518
C4-C5     1.532
C5-C6     1.524
C6-C7     1.539
C7-C8     1.491
C8:N9     1.372
N9:C10    1.318
C10:N11   1.338
N11:N12   1.351
C6-S13    1.820
S13-C14   1.814
C14-Cl15  1.783
C14-C16   1.515
C16-C4    1.523
N12:C8    1.322

angle      value (degrees)
N1-C2-O3   123.4
N1-C2-C4   113.2
O3-C2-C4   123.3
C2-C4-C5   109.2
C2-C4-C16  111.7
C5-C4-C16  111.1
C4-C5-C6   112.0
C5-C6-C7   113.8
C5-C6-S13  110.9
C7-C6-S13  111.4
C6-C7-C8   113.2
C7-C8-N9   124.1
C7-C8-N12  121.9
N9-C8-N12  114.0

**NC(=O)[C@@H]1C[C@H](Cc2nc[nH]n2)S[C@@H](Cl)C1**

bond      length (Å)
N1-C2     1.359
C2=O3     1.216
C2-C4     1.517
C4-C5     1.531
C5-C6     1.520
C6-C7     1.528
C7-C8     1.489
C8:N9     1.366
N9:C10    1.316
C10:N11   1.341
N11:N12   1.353
C6-S13    1.814
S13-C14   1.790
C14-Cl15  1.811
C14-C16   1.519
C16-C4    1.525
N12:C8    1.322

angle      value (degrees)
N1-C2-O3   122.4
N1-C2-C4   115.5
O3-C2-C4   122.2
C2-C4-C5   108.6
C2-C4-C16  109.0
C5-C4-C16  112.0
C4-C5-C6   112.5
C5-C6-C7   112.3
C5-C6-S13  111.7
C7-C6-S13  106.4
C6-C7-C8   111.6
C7-C8-N9   123.0
C7-C8-N12  122.4
N9-C8-N12  114.6

**CN(C)[C@@H]1CCC[C@@H](C(N)=O)N1**

bond    length (Å)
C1-N2   1.453
N2-C3   1.454
N2-C4   1.471
C4-C5   1.525
C5-C6   1.524
C6-C7   1.524
C7-C8   1.530
C8-C9   1.520
C9-N10  1.358
C9=O11  1.216
C8-N12  1.464
N12-C4  1.456

angle      value (degrees)
C1-N2-C3   109.3
C1-N2-C4   110.9
C3-N2-C4   111.5
N2-C4-C5   111.6
N2-C4-N12  112.4
C5-C4-N12  107.4
C4-C5-C6   110.4
C5-C6-C7   109.9
C6-C7-C8   111.3
C7-C8-C9   108.1
C7-C8-N12  109.3
C9-C8-N12  111.2
C8-C9-N10  115.1
C8-C9-O11  121.5